Reaction enthalpies from bond strengths, computed (isolated molecules, 298.15 K, bond dissociation enthalpies in kJ/mol, ±2 kJ/mol)

C=CCC=CC(C)=O + hydrogen bromide (Br) → C=CCBr + C=CC(C)=O: ΔH 29.0 kJ/mol
  broken: C-C in C=CCC=CC(C)=O 361.7, Br-H in hydrogen bromide (Br) 364.7
  formed: C-Br in C=CCBr 234.9, C-H in C=CC(C)=O 462.5

O=C(OCS)C(O)O + methane (C) → CCOC(=O)C(O)O + hydrogen sulfide (S): ΔH -8.9 kJ/mol
  broken: C-S in O=C(OCS)C(O)O 312.7, C-H in methane (C) 438.0
  formed: C-C in CCOC(=O)C(O)O 379.1, S-H in hydrogen sulfide (S) 380.5